Proton affinities of FC(F)(F)N1CCC(Br)C1 (computed, gas phase, 298.15 K, from a machine-learned potential, ±2 kJ/mol)

ion formed: atom; proton affinity (kJ/mol)
FC(F)(F)[NH+]1CCC(Br)C1: N; 859.2